Deprotonation enthalpies of NCNS(=O)(=O)c1cccc(N)c1 (calculated, isolated molecules, 298.15 K, ±0.6 kcal/mol)

ion formed: atom | deprotonation enthalpy (kcal/mol)
- NC[N-]S(=O)(=O)c1cccc(N)c1: N | 341.6
- [NH-]c1cccc(S(=O)(=O)NCN)c1: N | 353.8